# Conformers, computed (isolated molecules, atoms numbered as in the SMILES, hydrogens last, ±0.004 eV)

## C[Si](C)(C)CN1OC[C@@H](C=O)[C@H]1Cl

| conformer | shape | energy above the lowest (eV) |
| --- | --- | --- |
| 1 | C1-Si2-C5-N6 157°; Si2-C5-N6-O7 56°; C8-C9-C10-O11 -16° | 0.000 |
| 2 | C1-Si2-C5-N6 77°; Si2-C5-N6-O7 177°; C8-C9-C10-O11 -16° | 0.007 |
| 3 | C1-Si2-C5-N6 -164°; Si2-C5-N6-O7 177°; C8-C9-C10-O11 -136° | 0.034 |

## C=CC/C=C/O[C@@H](C=C)c1ccncc1

| conformer | shape | energy above the lowest (eV) |
| --- | --- | --- |
| 1 | C1-C2-C3-C4 117°; C2-C3-C4-C5 117°; C4-C5-O6-C7 3°; C5-O6-C7-C8 166°; O6-C7-C8-C9 -2° | 0.000 |
| 2 | C1-C2-C3-C4 -123°; C2-C3-C4-C5 116°; C4-C5-O6-C7 5°; C5-O6-C7-C8 162°; O6-C7-C8-C9 130° | 0.024 |
| 3 | C1-C2-C3-C4 123°; C2-C3-C4-C5 -116°; C4-C5-O6-C7 2°; C5-O6-C7-C8 167°; O6-C7-C8-C9 0° | 0.024 |
| 4 | C1-C2-C3-C4 -115°; C2-C3-C4-C5 14°; C4-C5-O6-C7 3°; C5-O6-C7-C8 166°; O6-C7-C8-C9 -1° | 0.026 |
| 5 | C1-C2-C3-C4 119°; C2-C3-C4-C5 117°; C4-C5-O6-C7 -7°; C5-O6-C7-C8 82°; O6-C7-C8-C9 5° | 0.048 |

## CS(=O)(=O)c1cc(C(F)(F)F)c(C=O)o1

| conformer | shape | energy above the lowest (eV) |
| --- | --- | --- |
| 1 | C1-S2-C5-C6 -120°; C6-C7-C8-F9 140°; C7-C12-C13-O14 177° | 0.000 |
| 2 | C1-S2-C5-C6 121°; C6-C7-C8-F9 -117°; C7-C12-C13-O14 -176° | 0.001 |

## O=[N+]([O-])/C=C(\C(F)F)C1CC1

| conformer | shape | energy above the lowest (eV) |
| --- | --- | --- |
| 1 | O1-N2-C4-C5 -21°; C4-C5-C6-F7 -142°; C4-C5-C9-C10 -96° | 0.000 |
| 2 | O1-N2-C4-C5 23°; C4-C5-C6-F7 135°; C4-C5-C9-C10 -82° | 0.019 |
| 3 | O1-N2-C4-C5 -22°; C4-C5-C6-F7 104°; C4-C5-C9-C10 129° | 0.039 |
| 4 | O1-N2-C4-C5 -54°; C4-C5-C6-F7 -30°; C4-C5-C9-C10 -100° | 0.198 |

## CC(=O)ONC(=S)NC(F)(F)F

| conformer | shape | energy above the lowest (eV) |
| --- | --- | --- |
| 1 | C1-C2-O4-N5 -180°; C2-O4-N5-C6 -121°; O4-N5-C6-S7 160°; N5-C6-N8-C9 -174°; C6-N8-C9-F10 61°; hydrogen bond N5-H···O3 2.04 Å | 0.000 |
| 2 | C1-C2-O4-N5 -171°; C2-O4-N5-C6 83°; O4-N5-C6-S7 8°; N5-C6-N8-C9 -21°; C6-N8-C9-F10 -55° | 0.025 |
| 3 | C1-C2-O4-N5 169°; C2-O4-N5-C6 95°; O4-N5-C6-S7 133°; N5-C6-N8-C9 -176°; C6-N8-C9-F10 62°; hydrogen bond N8-H···O3 1.94 Å | 0.036 |
| 4 | C1-C2-O4-N5 180°; C2-O4-N5-C6 -124°; O4-N5-C6-S7 153°; N5-C6-N8-C9 -25°; C6-N8-C9-F10 -26° | 0.091 |

## C/N=C(/CCc1ccccc1)c1ccccc1

| conformer | shape | energy above the lowest (eV) |
| --- | --- | --- |
| 1 | N2-C3-C4-C5 -53°; C3-C4-C5-C6 -65°; C4-C5-C6-C7 94°; N2-C3-C12-C13 120° | 0.000 |
| 2 | N2-C3-C4-C5 -126°; C3-C4-C5-C6 51°; C4-C5-C6-C7 -144°; N2-C3-C12-C13 -118° | 0.007 |
| 3 | N2-C3-C4-C5 124°; C3-C4-C5-C6 -52°; C4-C5-C6-C7 -36°; N2-C3-C12-C13 114° | 0.008 |
| 4 | N2-C3-C4-C5 77°; C3-C4-C5-C6 55°; C4-C5-C6-C7 65°; N2-C3-C12-C13 -57° | 0.017 |
| 5 | N2-C3-C4-C5 -115°; C3-C4-C5-C6 -179°; C4-C5-C6-C7 83°; N2-C3-C12-C13 63° | 0.036 |